Proton affinities (computed, isolated molecules, 298.15 K, ±0.6 kcal/mol)

C#Cc1nc2ccc(C(=O)OC)cc2[nH]1

| ion formed | atom | proton affinity (kcal/mol) |
| --- | --- | --- |
| C#Cc1[nH]c2cc(C(=O)OC)ccc2[nH+]1 | N | 225.6 |
| C#Cc1nc2ccc(C(=[OH+])OC)cc2[nH]1 | O | 206.4 |

N#CC=Cc1ccc(F)cc1

| ion formed | atom | proton affinity (kcal/mol) |
| --- | --- | --- |
| [NH+]#CC=Cc1ccc(F)cc1 | N | 197.2 |

CS(=O)C1NC(=O)C1c1ccc(Cl)cc1

| ion formed | atom | proton affinity (kcal/mol) |
| --- | --- | --- |
| CS(=[OH+])C1NC(=O)C1c1ccc(Cl)cc1 | O | 210.5 |
| CS(=O)C1NC(=[OH+])C1c1ccc(Cl)cc1 | O | 203.1 |